# Computed bonds broken and formed (gas phase, 298.15 K, bond dissociation enthalpies in kJ/mol, ±2 kJ/mol)

2-cyclopropylpyridine, c1ccc(C2CC2)nc1 + chloromethane, CCl → Cc1ccnc(C2CC2)c1 + hydrogen chloride, Cl
Broken: C-H in 2-cyclopropylpyridine, c1ccc(C2CC2)nc1 461, C-Cl in chloromethane, CCl 350
Formed: C-C in Cc1ccnc(C2CC2)c1 424, H-Cl in hydrogen chloride, Cl 431
ΔH = 811 - 855 = -44 kJ/mol

3-cyclopropylpyridine, c1cncc(C2CC2)c1 + methane, C → Cc1cncc(C2CC2)c1 + hydrogen, [H][H]
Broken: C-H in 3-cyclopropylpyridine, c1cncc(C2CC2)c1 472, C-H in methane, C 438
Formed: C-C in Cc1cncc(C2CC2)c1 433, H-H in hydrogen, [H][H] 435
ΔH = 910 - 868 = 42 kJ/mol

C#Cc1ccc(C)[nH]1 + chlorine, ClCl → hydrogen chloride, Cl + C#Cc1ccc(CCl)[nH]1
Broken: H-C in C#Cc1ccc(C)[nH]1 361, Cl-Cl in chlorine, ClCl 242
Formed: H-Cl in hydrogen chloride, Cl 431, C-Cl in C#Cc1ccc(CCl)[nH]1 285
ΔH = 603 - 716 = -113 kJ/mol

C#Cc1ccc(F)[nH]1 + hydrogen chloride, Cl → Fc1ccc(Cl)[nH]1 + acetylene, C#C
Broken: C-C in C#Cc1ccc(F)[nH]1 620, Cl-H in hydrogen chloride, Cl 431
Formed: C-Cl in Fc1ccc(Cl)[nH]1 424, C-H in acetylene, C#C 557
ΔH = 1051 - 981 = 70 kJ/mol